**Tautomeric equilibria (computed, gas phase, 298.15 K, ±0.02 eV)**

tautomer A: tautomer B, ΔH (A to B) (eV), ΔG (A to B) (eV), B at equilibrium (%)
CNC(=CC(=O)O)Cc1ccc(OC)cc1: CN=C(CC(=O)O)Cc1ccc(OC)cc1, 0.269, 0.256, <1
CNC(=CC(=O)O)S(C)=O: CN=C(CC(=O)O)S(C)=O, 0.232, 0.218, <1
CN=C(C=C(O)O)S(C)=O: CN=C(CC(=O)O)S(C)=O, -0.506, -0.520, >99
CN=C(C=C(O)OC)OC: CN=C(CC(=O)OC)OC, -0.679, -0.734, >99
CNC(=CC(=O)OC)OC: CN=C(CC(=O)OC)OC, 0.116, 0.092, 3
CN=C(C=CO)Cc1ccccc1: CN=C(CC=O)Cc1ccccc1, -0.233, -0.254, >99
CNC(=CC=O)Cc1ccccc1: CN=C(CC=O)Cc1ccccc1, 0.411, 0.379, <1